Conformers (calculated, isolated molecules, atoms numbered as in the SMILES, hydrogens last, ±0.4 kJ/mol)

C=C(CN)CO/C=C/c1ccc([N+](=O)[O-])cc1:

conformer: shape | ΔE (kJ/mol)
1: C1-C2-C3-N4 -108°; C2-C3-N4-H22 72°; C1-C2-C5-O6 19°; C2-C5-O6-C7 78°; C5-O6-C7-C8 1° | 0.0
2: C1-C2-C3-N4 107°; C2-C3-N4-H22 -74°; C1-C2-C5-O6 -16°; C2-C5-O6-C7 -80°; C5-O6-C7-C8 1° | 0.2
3: C1-C2-C3-N4 -126°; C2-C3-N4-H22 70°; C1-C2-C5-O6 -6°; C2-C5-O6-C7 179°; C5-O6-C7-C8 -1° | 1.4
4: C1-C2-C3-N4 113°; C2-C3-N4-H22 177°; C1-C2-C5-O6 112°; C2-C5-O6-C7 100°; C5-O6-C7-C8 -8° | 2.8
5: C1-C2-C3-N4 9°; C2-C3-N4-H22 71°; C1-C2-C5-O6 126°; C2-C5-O6-C7 177°; C5-O6-C7-C8 2° | 3.5

C=C(CN)CO/C=C\c1ccc([N+](=O)[O-])cc1:

1: C1-C2-C3-N4 122°; C2-C3-N4-H22 -69°; C1-C2-C5-O6 5°; C2-C5-O6-C7 78°; C5-O6-C7-C8 -171° | 0.0
2: C1-C2-C3-N4 8°; C2-C3-N4-H22 70°; C1-C2-C5-O6 -121°; C2-C5-O6-C7 70°; C5-O6-C7-C8 -165° | 1.4
3: C1-C2-C3-N4 2°; C2-C3-N4-H22 57°; C1-C2-C5-O6 126°; C2-C5-O6-C7 -71°; C5-O6-C7-C8 167° | 1.8
4: C1-C2-C3-N4 122°; C2-C3-N4-H22 173°; C1-C2-C5-O6 7°; C2-C5-O6-C7 -170°; C5-O6-C7-C8 -175° | 2.8

C=C(CO)CO/C=C/Br:

1: C1-C2-C3-O4 133°; C2-C3-O4-H14 75°; C1-C2-C5-O6 145°; C2-C5-O6-C7 -74°; C5-O6-C7-C8 3° | 0.0
2: C1-C2-C3-O4 105°; C2-C3-O4-H14 50°; C1-C2-C5-O6 -130°; C2-C5-O6-C7 -178°; C5-O6-C7-C8 0° | 0.9
3: C1-C2-C3-O4 -6°; C2-C3-O4-H14 -68°; C1-C2-C5-O6 120°; C2-C5-O6-C7 179°; C5-O6-C7-C8 0° | 1.7
4: C1-C2-C3-O4 123°; C2-C3-O4-H14 163°; C1-C2-C5-O6 122°; C2-C5-O6-C7 178°; C5-O6-C7-C8 0° | 2.1
5: C1-C2-C3-O4 122°; C2-C3-O4-H14 -63°; C1-C2-C5-O6 6°; C2-C5-O6-C7 80°; C5-O6-C7-C8 -6° | 3.3

C=C(CO)CO/C=C\Br:

1: C1-C2-C3-O4 139°; C2-C3-O4-H14 81°; C1-C2-C5-O6 139°; C2-C5-O6-C7 -69°; C5-O6-C7-C8 152° | 0.0
2: C1-C2-C3-O4 -103°; C2-C3-O4-H14 -57°; C1-C2-C5-O6 132°; C2-C5-O6-C7 176°; C5-O6-C7-C8 -167° | 3.7
3: C1-C2-C3-O4 112°; C2-C3-O4-H14 -62°; C1-C2-C5-O6 -9°; C2-C5-O6-C7 -79°; C5-O6-C7-C8 162° | 4.0
4: C1-C2-C3-O4 117°; C2-C3-O4-H14 -64°; C1-C2-C5-O6 121°; C2-C5-O6-C7 -70°; C5-O6-C7-C8 158° | 5.1

C=C(CO)CO/C=C\CC(C)=O:

1: C1-C2-C3-O4 134°; C2-C3-O4-H17 114°; C1-C2-C5-O6 131°; C2-C5-O6-C7 -67°; C5-O6-C7-C8 152°; hydrogen bond O4-H···O12 1.98 Å | 0.0
2: C1-C2-C3-O4 -136°; C2-C3-O4-H17 -110°; C1-C2-C5-O6 -136°; C2-C5-O6-C7 66°; C5-O6-C7-C8 -164°; hydrogen bond O4-H···O12 2.03 Å | 0.5
3: C1-C2-C3-O4 11°; C2-C3-O4-H17 83°; C1-C2-C5-O6 -109°; C2-C5-O6-C7 76°; C5-O6-C7-C8 -135°; hydrogen bond O4-H···O12 2.00 Å | 1.3
4: C1-C2-C3-O4 17°; C2-C3-O4-H17 78°; C1-C2-C5-O6 -114°; C2-C5-O6-C7 68°; C5-O6-C7-C8 -144°; hydrogen bond O4-H···O12 2.05 Å | 1.5
5: C1-C2-C3-O4 -131°; C2-C3-O4-H17 -108°; C1-C2-C5-O6 -131°; C2-C5-O6-C7 -173°; C5-O6-C7-C8 156°; hydrogen bond O4-H···O12 1.93 Å | 2.0

C=C(CO)CO/C=C/Cc1ccccc1:

1: C1-C2-C3-O4 -107°; C2-C3-O4-H20 -49°; C1-C2-C5-O6 130°; C2-C5-O6-C7 178°; C5-O6-C7-C8 1° | 0.0
2: C1-C2-C3-O4 116°; C2-C3-O4-H20 -61°; C1-C2-C5-O6 -4°; C2-C5-O6-C7 180°; C5-O6-C7-C8 -1° | 1.0
3: C1-C2-C3-O4 117°; C2-C3-O4-H20 -63°; C1-C2-C5-O6 120°; C2-C5-O6-C7 178°; C5-O6-C7-C8 1° | 1.6
4: C1-C2-C3-O4 114°; C2-C3-O4-H20 150°; C1-C2-C5-O6 118°; C2-C5-O6-C7 94°; C5-O6-C7-C8 5° | 2.7
5: C1-C2-C3-O4 115°; C2-C3-O4-H20 152°; C1-C2-C5-O6 115°; C2-C5-O6-C7 91°; C5-O6-C7-C8 7° | 2.8